Enthalpies of isomers of C8H13N3O4S2 (calculated, gas phase, 298.15 K, from a machine-learned potential, ±0.7 kcal/mol):

isomer: enthalpy above the lowest of these (kcal/mol)
CSc1nc(N(O)C(=O)O[C@H](S)C(C)C)no1: 50.1
NC(=O)N1C[C@]2(NO)C[C@H](C(=O)O)[C@@H](S)[C@@H]2S1: 0.0